**Calculated geometry and vibrations (gas phase, Å, at the energy minimum)**

CC(=O)NCC(=O)CC(F)(F)F, C6H8F3NO2:

Vibrational wavenumbers, cm⁻¹: 18, 32, 48, 50, 76, 110, 152, 189, 258, 285, 344, 389, 448, 456, 484, 531, 543, 628, 638, 656, 693, 824, 858, 898, 985, 1004, 1015, 1062, 1100, 1174, 1190, 1212, 1257, 1269, 1299, 1308, 1385, 1395, 1414, 1465, 1480, 1484, 1497, 1548, 1744, 1778, 3039, 3060, 3067, 3079, 3143, 3153, 3154, 3634
Zero-point energy: 3.968 eV
Entropy at 298.15 K (vibrations below 60 cm^-1 counted as 60): 478.6 J/(mol K)
Rotational constants (GHz): 1.984, 0.414, 0.371

20
C6H8F3NO2
C -0.045 0.168 0.230
H -0.546 0.220 1.200
H 1.051 -1.483 -0.445
H 0.300 1.185 0.023
N 1.040 -0.767 0.260
C 3.023 -1.791 1.216
C -1.038 -0.241 -0.829
H -2.856 0.188 -1.833
F -3.327 2.615 -1.376
C -2.335 0.541 -0.948
H 3.061 -2.304 2.173
F -1.281 2.360 -2.006
H -2.954 0.348 -0.071
O 1.877 0.085 2.167
O -0.842 -1.193 -1.548
C 1.941 -0.743 1.275
H 3.978 -1.292 1.066
H 2.870 -2.515 0.418
C -2.169 2.035 -1.059
F -1.748 2.585 0.086

C#CC[Si](C)(C)c1ccccc1, C11H14Si:

Vibrational wavenumbers, cm⁻¹: 15, 47, 57, 112, 126, 152, 172, 187, 192, 208, 243, 291, 334, 364, 397, 463, 472, 609, 627, 634, 645, 667, 702, 704, 711, 730, 752, 774, 836, 839, 862, 870, 935, 963, 993, 1010, 1015, 1050, 1096, 1140, 1166, 1174, 1184, 1209, 1287, 1293, 1298, 1357, 1442, 1458, 1462, 1463, 1468, 1473, 1523, 1615, 1638, 2162, 3030, 3031, 3035, 3082, 3114, 3115, 3117, 3119, 3156, 3169, 3182, 3192, 3204, 3464
Zero-point energy: 5.745 eV
Entropy at 298.15 K (vibrations below 60 cm^-1 counted as 60): 490.8 J/(mol K)
Rotational constants (GHz): 1.750, 0.443, 0.420

26
C11H14Si
H -0.334 1.346 4.714
C -0.728 1.404 1.349
H -2.193 -0.246 -1.179
H 0.617 1.051 -2.925
H -1.580 -1.824 -0.720
H 2.580 -1.014 -0.713
C 0.563 1.334 -1.873
H 1.373 -1.219 1.752
C 1.618 -1.419 -1.028
Si 0.254 -0.169 -0.818
H 1.696 -1.703 -2.079
C -1.351 -1.349 -2.753
C -0.881 1.772 2.681
H -1.246 1.975 0.587
C -1.382 -0.956 -1.352
H -1.509 2.613 2.941
H -1.216 -1.922 -4.943
H 1.106 -0.571 4.106
H -0.235 2.071 -1.767
C -0.221 1.061 3.677
H 1.427 -2.327 -0.454
C 0.081 0.321 0.979
C 0.588 -0.016 3.335
C -1.261 -1.647 -3.919
H 1.501 1.815 -1.597
C 0.735 -0.380 2.000

C1CN[C@H]2CSO[C@H]2C1, C6H11NOS:

Vibrational wavenumbers, cm⁻¹: 76, 167, 193, 297, 329, 356, 413, 493, 546, 618, 690, 746, 768, 778, 854, 858, 885, 920, 952, 968, 1001, 1041, 1060, 1090, 1128, 1149, 1162, 1220, 1244, 1275, 1284, 1304, 1352, 1360, 1369, 1385, 1394, 1402, 1481, 1488, 1494, 1499, 1514, 2998, 3023, 3034, 3042, 3050, 3083, 3087, 3092, 3098, 3144, 3488
Zero-point energy: 4.695 eV
Entropy at 298.15 K (vibrations below 60 cm^-1 counted as 60): 366.4 J/(mol K)
Rotational constants (GHz): 2.700, 1.197, 1.000

20
C6H11NOS
C -0.631 -0.294 -1.748
H -0.858 -0.038 -2.784
C 0.141 0.534 0.949
H 2.163 0.179 0.256
S 1.109 -1.676 2.039
C 1.147 -0.166 0.027
H 1.065 1.033 -1.716
H -0.825 -1.361 -1.624
H -0.453 -0.035 2.950
N -1.244 0.235 0.610
C -1.530 0.491 -0.800
O 1.035 -1.549 0.366
H -1.401 1.564 -0.972
H 1.497 -0.643 -2.027
C 0.450 0.001 2.345
H -1.409 -0.748 0.802
H 0.281 1.616 0.910
H 1.210 0.595 2.844
C 0.834 -0.001 -1.446
H -2.580 0.262 -0.980

C1CN[C@H]2CSO[C@@H]2C1, C6H11NOS:

Vibrational wavenumbers, cm⁻¹: 99, 168, 215, 315, 334, 377, 402, 472, 491, 566, 601, 730, 752, 802, 832, 877, 908, 922, 966, 994, 1064, 1085, 1086, 1122, 1152, 1160, 1187, 1203, 1226, 1264, 1289, 1307, 1342, 1367, 1374, 1378, 1406, 1426, 1480, 1489, 1498, 1502, 1511, 2950, 2951, 3002, 3045, 3048, 3072, 3092, 3098, 3107, 3134, 3525
Zero-point energy: 4.697 eV
Entropy at 298.15 K (vibrations below 60 cm^-1 counted as 60): 364.8 J/(mol K)
Rotational constants (GHz): 3.010, 1.074, 0.835

20
C6H11NOS
N -0.969 0.052 -1.009
H -0.312 2.577 -1.072
H -0.252 1.208 1.245
C 0.605 1.995 -1.140
C -0.872 -1.424 0.947
H 1.153 -0.080 -1.103
H -1.686 -0.889 1.439
C 0.469 -0.818 1.375
H -2.060 -1.713 -0.829
H 1.298 -1.402 0.969
H 1.022 2.062 -2.142
H -0.326 -1.979 -1.054
S 1.814 2.596 0.094
C 0.535 0.578 0.810
H -0.927 -2.467 1.260
C -1.073 -1.340 -0.561
O 1.803 1.184 1.016
C 0.354 0.561 -0.699
H -1.142 0.105 -2.004
H 0.565 -0.806 2.459